Bonds broken and formed (computed, isolated molecules, 298.15 K, bond dissociation enthalpies in kJ/mol, machine-learned potential, ±2 kJ/mol):

N#CC(N)C(=O)NCC(=O)O + C → CC(=O)NCC(=O)O + N#CCN; broken C-C in N#CC(N)C(=O)NCC(=O)O 294.2, C-H in C 438.0; formed C-C in CC(=O)NCC(=O)O 373.9, C-H in N#CCN 350.9; ΔH 732.2 - 724.8 = 7.4 kJ/mol

CCCCCOC(C)=O + ClCl → Cl + CCCCC(Cl)OC(C)=O; broken H-C in CCCCCOC(C)=O 409.4, Cl-Cl in ClCl 242.0; formed H-Cl in Cl 431.1, C-Cl in CCCCC(Cl)OC(C)=O 346.2; ΔH 651.4 - 777.3 = -125.9 kJ/mol

C=CCc1ccno1 + ClCl → Clc1ccno1 + C=CCCl; broken C-C in C=CCc1ccno1 405.1, Cl-Cl in ClCl 242.0; formed C-Cl in Clc1ccno1 415.7, C-Cl in C=CCCl 290.4; ΔH 647.1 - 706.1 = -59.0 kJ/mol

CC#CCC(=O)C(C)=O + N → CC#CCC(N)=O + CC=O; broken C-C in CC#CCC(=O)C(C)=O 308.5, N-H in N 448.6; formed C-N in CC#CCC(N)=O 423.0, C-H in CC=O 372.9; ΔH 757.1 - 795.9 = -38.8 kJ/mol